Computed conformers (gas phase, atoms numbered as in the SMILES, hydrogens last, machine-learned potential, ±0.1 kcal/mol)

**C=CCC(=N)COC(C)=O**

conformer  shape                                                                                        energy above the lowest (kcal/mol)
1          C1-C2-C3-C4 -117°; C2-C3-C4-N5 -107°; C3-C4-C6-O7 -178°; C4-C6-O7-C8 180°; C6-O7-C8-C9 179°  0.00
2          C1-C2-C3-C4 117°; C2-C3-C4-N5 122°; C3-C4-C6-O7 -169°; C4-C6-O7-C8 86°; C6-O7-C8-C9 -180°    0.09
3          C1-C2-C3-C4 -120°; C2-C3-C4-N5 -106°; C3-C4-C6-O7 -172°; C4-C6-O7-C8 87°; C6-O7-C8-C9 -179°  0.10
4          C1-C2-C3-C4 15°; C2-C3-C4-N5 -102°; C3-C4-C6-O7 -174°; C4-C6-O7-C8 -178°; C6-O7-C8-C9 -180°  0.75
5          C1-C2-C3-C4 115°; C2-C3-C4-N5 119°; C3-C4-C6-O7 -46°; C4-C6-O7-C8 166°; C6-O7-C8-C9 -180°    1.13

**C=CCC(=N)Cc1ccncc1**

conformer  shape                                                                   energy above the lowest (kcal/mol)
1          C1-C2-C3-C4 -109°; C2-C3-C4-N5 15°; C3-C4-C6-C7 74°; C4-C6-C7-C8 60°    0.00
2          C1-C2-C3-C4 -120°; C2-C3-C4-N5 -117°; C3-C4-C6-C7 64°; C4-C6-C7-C8 66°  0.42
3          C1-C2-C3-C4 118°; C2-C3-C4-N5 116°; C3-C4-C6-C7 -60°; C4-C6-C7-C8 -59°  0.82